Calculated vibrations (isolated molecules, harmonic):

NC(=O)c1c[nH]c(F)n1, C4H4FN3O

Harmonic vibrations (cm^-1): 80, 156, 169, 243, 337, 384, 420, 509, 540, 593, 647, 658, 699, 742, 763, 818, 981, 1041, 1090, 1110, 1204, 1284, 1382, 1408, 1516, 1598, 1635, 1641, 1760, 3301, 3604, 3679, 3749
Zero-point energy: 56.8 kcal/mol
Entropy at 298.15 K (vibrations below 60 cm^-1 counted as 60): 364.0 J/(mol K)
Rotational constants (GHz): 4.289, 1.079, 0.862

C#CC/C=C/[C@@H](O)c1ccc(OC)cc1, C13H14O2

Harmonic vibrations (cm^-1): 22, 32, 50, 81, 114, 124, 186, 199, 213, 232, 258, 270, 290, 325, 328, 348, 417, 444, 467, 554, 565, 604, 641, 642, 652, 712, 739, 760, 812, 825, 850, 866, 875, 948, 963, 976, 984, 1006, 1030, 1060, 1082, 1123, 1129, 1183, 1192, 1214, 1219, 1230, 1240, 1272, 1292, 1324, 1334, 1339, 1362, 1377, 1413, 1457, 1474, 1480, 1507, 1518, 1552, 1631, 1663, 1731, 2178, 2985, 3022, 3033, 3063, 3090, 3158, 3167, 3170, 3185, 3186, 3205, 3220, 3465, 3841
Zero-point energy: 148.3 kcal/mol
Entropy at 298.15 K (vibrations below 60 cm^-1 counted as 60): 514.6 J/(mol K)
Rotational constants (GHz): 1.141, 0.260, 0.235

C#CC/C=C\[C@@H](O)c1ccc(OC)cc1, C13H14O2

Harmonic vibrations (cm^-1): 25, 28, 32, 70, 100, 131, 178, 205, 212, 260, 286, 300, 316, 325, 350, 408, 426, 460, 498, 512, 530, 584, 607, 643, 648, 652, 724, 758, 798, 828, 839, 868, 927, 953, 960, 984, 988, 1006, 1031, 1079, 1089, 1114, 1134, 1183, 1193, 1207, 1214, 1226, 1236, 1272, 1288, 1318, 1339, 1339, 1358, 1403, 1434, 1449, 1480, 1482, 1506, 1518, 1556, 1632, 1666, 1708, 2175, 3020, 3022, 3050, 3087, 3102, 3152, 3156, 3168, 3173, 3204, 3210, 3224, 3463, 3841
Zero-point energy: 148.6 kcal/mol
Entropy at 298.15 K (vibrations below 60 cm^-1 counted as 60): 512.5 J/(mol K)
Rotational constants (GHz): 1.008, 0.316, 0.249

CS[C@@H](C)N, C3H9NS

Harmonic vibrations (cm^-1): 83, 160, 211, 230, 284, 344, 382, 462, 650, 750, 858, 920, 962, 972, 1020, 1064, 1166, 1241, 1289, 1354, 1401, 1424, 1479, 1492, 1498, 1501, 1663, 3038, 3044, 3063, 3120, 3123, 3143, 3145, 3499, 3591
Zero-point energy: 76.7 kcal/mol
Entropy at 298.15 K (vibrations below 60 cm^-1 counted as 60): 344.2 J/(mol K)
Rotational constants (GHz): 6.264, 2.848, 2.163